Proton affinities of CSC1CCCC(N)O1 (computed, isolated molecules, 298.15 K, from a machine-learned potential, ±2 kJ/mol):

| ion formed | atom | proton affinity (kJ/mol) |
| --- | --- | --- |
| CSC1CCCC([NH3+])O1 | N | 915 |
| C[SH+]C1CCCC(N)O1 | S | 860 |